Deprotonation enthalpies (computed, gas phase, 298.15 K, ±0.5 kcal/mol)

**C=Cc1cc2c([nH]1)CC2**

ion formed           atom  deprotonation enthalpy (kcal/mol)
C=Cc1cc2c([n-]1)CC2  N     351.7

**C=Cc1cc[nH]c1**

ion formed     atom  deprotonation enthalpy (kcal/mol)
C=Cc1cc[n-]c1  N     352.5